# Vibrations, calculated (gas phase, harmonic)

## COCCCCC(=O)O, C6H12O3

Harmonic vibrations (cm^-1): 35, 44, 80, 94, 130, 226, 241, 264, 304, 324, 480, 519, 570, 628, 659, 751, 837, 859, 926, 956, 1044, 1063, 1112, 1123, 1163, 1175, 1187, 1213, 1230, 1267, 1284, 1319, 1340, 1348, 1417, 1426, 1428, 1466, 1482, 1483, 1499, 1500, 1513, 1529, 1816, 2973, 2992, 3008, 3038, 3046, 3050, 3054, 3086, 3093, 3113, 3138, 3772
Zero-point energy: 4.942 eV
Entropy at 298.15 K (vibrations below 60 cm^-1 counted as 60): 425.6 J/(mol K)
Rotational constants (GHz): 5.474, 0.564, 0.540

## C[C@H]1C[C@H](C(N)=O)[C@]2(Br)SSC[C@H]12, C8H12BrNOS2

Harmonic vibrations (cm^-1): 18, 58, 65, 86, 131, 133, 184, 219, 225, 261, 286, 304, 357, 375, 404, 435, 460, 523, 548, 584, 620, 633, 645, 702, 758, 788, 817, 855, 914, 945, 951, 1009, 1057, 1065, 1088, 1103, 1131, 1135, 1158, 1196, 1231, 1252, 1272, 1282, 1309, 1313, 1326, 1357, 1388, 1413, 1416, 1488, 1502, 1504, 1507, 1636, 1768, 3027, 3036, 3059, 3062, 3069, 3072, 3101, 3112, 3126, 3132, 3573, 3706
Zero-point energy: 5.348 eV
Entropy at 298.15 K (vibrations below 60 cm^-1 counted as 60): 496.7 J/(mol K)
Rotational constants (GHz): 0.541, 0.500, 0.377

## C[C@H]1C[C@H](C(N)=O)[C@@]2(Br)SSC[C@H]12, C8H12BrNOS2

Harmonic vibrations (cm^-1): 42, 73, 90, 105, 125, 155, 179, 209, 215, 253, 306, 326, 342, 393, 431, 447, 450, 498, 506, 526, 574, 602, 629, 700, 724, 800, 855, 901, 915, 941, 948, 1006, 1056, 1089, 1094, 1115, 1129, 1143, 1171, 1179, 1208, 1249, 1276, 1287, 1306, 1323, 1337, 1370, 1394, 1404, 1418, 1486, 1500, 1504, 1508, 1642, 1768, 3010, 3028, 3028, 3061, 3073, 3075, 3104, 3113, 3131, 3137, 3568, 3693
Zero-point energy: 5.346 eV
Entropy at 298.15 K (vibrations below 60 cm^-1 counted as 60): 491.1 J/(mol K)
Rotational constants (GHz): 0.618, 0.466, 0.382

## C[C@H]1C[C@@H](C(N)=O)[C@]2(Br)SSC[C@H]12, C8H12BrNOS2

Harmonic vibrations (cm^-1): 54, 74, 104, 125, 142, 158, 178, 223, 246, 253, 299, 342, 351, 376, 391, 419, 436, 523, 538, 564, 581, 616, 670, 703, 738, 794, 852, 900, 926, 928, 957, 995, 1013, 1052, 1085, 1100, 1115, 1150, 1175, 1187, 1206, 1246, 1260, 1288, 1299, 1310, 1332, 1367, 1394, 1415, 1421, 1462, 1499, 1504, 1507, 1631, 1770, 3010, 3023, 3030, 3059, 3060, 3075, 3102, 3113, 3121, 3125, 3572, 3712
Zero-point energy: 5.347 eV
Entropy at 298.15 K (vibrations below 60 cm^-1 counted as 60): 485.8 J/(mol K)
Rotational constants (GHz): 0.587, 0.439, 0.397